Heats of reaction, computed (gas phase, 298.15 K, ±0.03 eV)

reaction	type	ΔH (eV)
C1CCCC2CC2CC1 + ClCl (chlorine) → ClC12CCCCCCC1C2 + Cl (hydrogen chloride)	chlorination of a saturated carbon	-1.382
C1CCCC2CC2CC1 + [H][H] (hydrogen) → C1CCCCCCCC1	opening of the three-membered ring with hydrogen	-1.114
C1CCCC2CCNCCC2CC1 + ClCl (chlorine) → ClC12CCCCCCC1CCNCC2 + Cl (hydrogen chloride)	chlorination of a saturated carbon	-1.414
C1CCCC2CCNCCC2CC1 + ClCl (chlorine) → ClC1CNCCC2CCCCCCC12 + Cl (hydrogen chloride)	chlorination of a saturated carbon	-1.401
C1CCCC2NC2CC1 + ClCl (chlorine) → ClC1CCCCC2NC2C1 + Cl (hydrogen chloride)	chlorination of a saturated carbon	-1.312
C1CCCC2NC2CC1 + ClCl (chlorine) → ClC1CCCC2NC2CC1 + Cl (hydrogen chloride)	chlorination of a saturated carbon	-1.319
C1CCCC2NCC2CC1 + ClCl (chlorine) → ClC1CCCCC2CNC2C1 + Cl (hydrogen chloride)	chlorination of a saturated carbon	-1.407
C1CCCC2NCC2CC1 + ClCl (chlorine) → ClC12CCCCCCC1CN2 + Cl (hydrogen chloride)	chlorination of a saturated carbon	-1.585
C1CCCCCCC1 + ClCl (chlorine) → ClC1CCCCCCC1 + Cl (hydrogen chloride)	chlorination of a saturated carbon	-1.463
C1CCCNCCC1 + ClCl (chlorine) → ClC1CCCCCCN1 + Cl (hydrogen chloride)	chlorination of a saturated carbon	-1.479
C1CCCNCCC1 + ClCl (chlorine) → ClC1CCCNCCC1 + Cl (hydrogen chloride)	chlorination of a saturated carbon	-1.491
C1CCCOCC1 + ClCl (chlorine) → ClC1CCCCOC1 + Cl (hydrogen chloride)	chlorination of a saturated carbon	-1.382
C1CCCOCC1 + ClCl (chlorine) → ClC1CCCCCO1 + Cl (hydrogen chloride)	chlorination of a saturated carbon	-1.448
C1CCCSCC1 + ClCl (chlorine) → ClC1CCCSCC1 + Cl (hydrogen chloride)	chlorination of a saturated carbon	-1.375
C1CCCSCC1 + ClCl (chlorine) → ClC1CCCCCS1 + Cl (hydrogen chloride)	chlorination of a saturated carbon	-1.294